**Computed interaction energies of N#CCC1CC1 and CF (fluoromethane), C···C (gas phase, molecules kept rigid in the shapes that they have in contact, zero with the same shapes far apart, ±0.004 eV)**

distance (Å),interaction energy (eV)
3.15,-0.095
3.35,-0.175
3.55,-0.193
3.75,-0.183
3.95,-0.163
4.25,-0.130
4.55,-0.102
5.05,-0.067
5.55,-0.046
6.55,-0.024
7.55,-0.013
9.55,-0.006